## Isomers of C10H14O (calculated, gas phase, 298.15 K, ±0.2 kcal/mol)

isomer: relative enthalpy (kcal/mol)
CC(C)/C=C/Cc1ccco1: 0.0
CC(C)/C=C\Cc1ccco1: 1.1